Computed reaction thermochemistry (isolated molecules, 298.15 K, ±0.02 to 0.05 eV):

| reaction | heat of reaction (eV) |
| --- | --- |
| CC(=O)O + CC(C)(C)c1cc(N)[nH]n1 ⇌ CC(=O)Nc1cc(C(C)(C)C)n[nH]1 + O | -0.240 |
| CC(=O)Nc1cc(C(C)(C)CCl)n[nH]1 + Cl ⇌ CC(=O)Nc1cc(C(C)(C)C)n[nH]1 + ClCl | 1.266 |
| CC(=O)Nc1[nH]nc(C(C)(C)C)c1Cl + Cl ⇌ CC(=O)Nc1cc(C(C)(C)C)n[nH]1 + ClCl | 1.206 |
| CC(=O)Nc1[nH]nc(C(C)(C)C)c1[N+](=O)[O-] + O ⇌ CC(=O)Nc1cc(C(C)(C)C)n[nH]1 + O[N+](=O)[O-] | 1.425 |
| CO + O=C(O)c1ccncc1Br ⇌ COC(=O)c1ccncc1Br + O | -0.236 |
| COC(=O)c1ccnc(Cl)c1Br + Cl ⇌ COC(=O)c1ccncc1Br + ClCl | 1.211 |
| COC(=O)c1c(Br)cncc1[N+](=O)[O-] + O ⇌ COC(=O)c1ccncc1Br + O[N+](=O)[O-] | 1.056 |
| O=C(OCCl)c1ccncc1Br + Cl ⇌ COC(=O)c1ccncc1Br + ClCl | 1.138 |
| CCC=CCCN + O=CO ⇌ NCCC=CCC(=O)O + C | -0.469 |
| CC=CCCN + O=C=O ⇌ NCCC=CCC(=O)O | 0.257 |
| NCCCCCC(=O)O ⇌ NCCC=CCC(=O)O + [H][H] | 1.154 |
| COC(=O)CC=CCCN + O ⇌ NCCC=CCC(=O)O + CO | 0.159 |
| Nc1ncc(O)c([N+](=O)[O-])n1 + O ⇌ Nc1ncc(O)cn1 + O[N+](=O)[O-] | 1.368 |
| Nc1ncc(O)c(Cl)n1 + Cl ⇌ Nc1ncc(O)cn1 + ClCl | 1.429 |
| CC(CC(N)c1ccc(C)cc1)=NO + O ⇌ CC(=O)CC(N)c1ccc(C)cc1 + NO | 0.449 |
| CC(=O)CC(N)c1ccc(C)c([N+](=O)[O-])c1 + O ⇌ CC(=O)CC(N)c1ccc(C)cc1 + O[N+](=O)[O-] | 1.262 |
| Cc1ccc(C(N)CC(C)(O)C#N)cc1 ⇌ CC(=O)CC(N)c1ccc(C)cc1 + C#N | 0.581 |
| CC(=O)CC(N)c1ccc(C)cc1Cl + Cl ⇌ CC(=O)CC(N)c1ccc(C)cc1 + ClCl | 1.296 |
| COC(=O)C(=O)C(=O)OCC(C)C + [H][H] ⇌ COC(=O)C(O)C(=O)OCC(C)C | -1.228 |
| CC(C)COC(=O)C(O)C(=O)O + CO ⇌ COC(=O)C(O)C(=O)OCC(C)C + O | -0.171 |
| CC + CCCOC(=O)C(O)C(=O)OC ⇌ COC(=O)C(O)C(=O)OCC(C)C + C | -0.204 |
| COC(=O)C(O)C(=O)OC(Cl)C(C)C + Cl ⇌ COC(=O)C(O)C(=O)OCC(C)C + ClCl | 1.311 |
| NCc1nnnc(O)c1[N+](=O)[O-] + O ⇌ NCc1cc(O)nnn1 + O[N+](=O)[O-] | 0.838 |
| NCc1nnnc(O)c1Cl + Cl ⇌ NCc1cc(O)nnn1 + ClCl | 1.110 |
| NC(Cl)c1cc(O)nnn1 + Cl ⇌ NCc1cc(O)nnn1 + ClCl | 1.403 |
| C=C(CO)CCCl + Cl ⇌ OCC(CCl)CCCl | -0.631 |
| CCO + ClCCCCCl ⇌ OCC(CCl)CCCl + C | -0.197 |
| OCC(CCl)C(Cl)CCl + Cl ⇌ OCC(CCl)CCCl + ClCl | 1.228 |
| O=CC(CCl)CCCl + [H][H] ⇌ OCC(CCl)CCCl | -0.805 |
| O=S(=O)(NCS)c1cc(S)ccc1Cl + Cl ⇌ O=S(=O)(NCS)c1cccc(S)c1 + ClCl | 1.132 |
| O=[N+]([O-])c1ccc(S)cc1S(=O)(=O)NCS + O ⇌ O=S(=O)(NCS)c1cccc(S)c1 + O[N+](=O)[O-] | 1.107 |
| O=S(=O)(NC(S)Cl)c1cccc(S)c1 + Cl ⇌ O=S(=O)(NCS)c1cccc(S)c1 + ClCl | 1.236 |
| O=[N+]([O-])c1c(S)cccc1S(=O)(=O)NCS + O ⇌ O=S(=O)(NCS)c1cccc(S)c1 + O[N+](=O)[O-] | 1.034 |
| C#C + C#CCC(C)=NC ⇌ C#CCC(C#C)=NC + C | -0.271 |
| C#CCC(C#C)NC ⇌ C#CCC(C#C)=NC + [H][H] | 0.850 |
| C#CC + C#CCC=NC ⇌ C#CCC(C#C)=NC + C | -0.174 |
| C#CC(CC=C)=NC ⇌ C#CCC(C#C)=NC + [H][H] | 1.792 |
| NCc1cc(OCCl)no1 + Cl ⇌ COc1cc(CN)on1 + ClCl | 1.223 |
| COc1noc(CN)c1[N+](=O)[O-] + O ⇌ COc1cc(CN)on1 + O[N+](=O)[O-] | 1.041 |
| COc1cc(C(N)Cl)on1 + Cl ⇌ COc1cc(CN)on1 + ClCl | 1.364 |
| CN + COc1cc(C)on1 ⇌ COc1cc(CN)on1 + C | -0.140 |
| NC1(NO)C(Cl)C1(C(=O)c1nc(CCO)n[nH]1)S(N)(=O)=O + Cl ⇌ NC1(NO)CC1(C(=O)c1nc(CCO)n[nH]1)S(N)(=O)=O + ClCl | 0.794 |
| COC(O)(c1nc(CCO)n[nH]1)C1(S(N)(=O)=O)CC1(N)NO ⇌ NC1(NO)CC1(C(=O)c1nc(CCO)n[nH]1)S(N)(=O)=O + CO | 0.259 |
| CC1(S(N)(=O)=O)CC1(N)NO + O=Cc1nc(CCO)n[nH]1 ⇌ NC1(NO)CC1(C(=O)c1nc(CCO)n[nH]1)S(N)(=O)=O + C | -0.487 |
| CN=C(c1nc(CCO)n[nH]1)C1(S(N)(=O)=O)CC1(N)NO + O ⇌ NC1(NO)CC1(C(=O)c1nc(CCO)n[nH]1)S(N)(=O)=O + CN | 0.182 |